Isomers, computed (isolated molecules, 298.15 K)

C12H17N (±1 kJ/mol)

isomer: enthalpy above the lowest of these (kJ/mol)
- CNC[C@@H](C)/C=C/c1ccccc1: 0.0
- CNC[C@@H](C)/C=C\c1ccccc1: 5.7

C9H17NO (±2 kJ/mol)

- C1CC[C@@H]2OCCC[C@H]2NC1: 0.0
- C1CNC[C@@H]2CCOC[C@@H]2C1: 15.7
- C1CNCC[C@@H]2COC[C@H]2C1: 30.0
- CC(C)(C=O)[C@H]1C[C@@H](CN)C1: 47.8